**Electron affinities of radicals, computed (gas phase, 298.15 K, from a machine-learned potential, ±0.5 kcal/mol)**

{"radical": "O=C([CH]C1CCC1)N=Cc1cccs1", "anion": "O=C([CH-]C1CCC1)N=Cc1cccs1", "electron_affinity_kcal_per_mol": 49.2}
{"radical": "[O]CCC(=O)N=Cc1ccccc1", "anion": "O=C(CC[O-])N=Cc1ccccc1", "electron_affinity_kcal_per_mol": 50.0}
{"radical": "[O]CCC=NC(=O)CCO", "anion": "O=C(CCO)N=CCC[O-]", "electron_affinity_kcal_per_mol": 57.6}
{"radical": "O=C([CH]CO)N=Cc1ccccc1", "anion": "O=C([CH-]CO)N=Cc1ccccc1", "electron_affinity_kcal_per_mol": 57.7}
{"radical": "O=C([CH]CO)N=CCCO", "anion": "O=C([CH-]CO)N=CCCO", "electron_affinity_kcal_per_mol": 60.1}
{"radical": "O=C([CH]CCO)N=CCCl", "anion": "O=C([CH-]CCO)N=CCCl", "electron_affinity_kcal_per_mol": 61.8}
{"radical": "[O]CCCC(=O)N=CCCl", "anion": "O=C(CCC[O-])N=CCCl", "electron_affinity_kcal_per_mol": 62.9}
{"radical": "[O]CCC(=O)N=CCCO", "anion": "O=C(CC[O-])N=CCCO", "electron_affinity_kcal_per_mol": 71.8}